One bond to hydrogen stretched or pressed: calculated positions (Å) and forces (eV/Å, ±0.009); atoms in the order of the SMILES, hydrogens last

molecule                               bond    relaxed length (Å)  length (Å)  force on H, away from its neighbour (eV/Å)  energy above the relaxed shape (eV)
O=C(O)C[C@@H]1C=C[C@@H](c2ccccc2)C=C1  C5–H20  1.09                1.21        -2.52                                       0.15

O=C(O)C[C@@H]1C=C[C@@H](c2ccccc2)C=C1:

{"atoms": ["O", "C", "O", "C", "C", "C", "C", "C", "C", "C", "C", "C", "C", "C", "C", "C", "H", "H", "H", "H", "H", "H", "H", "H", "H", "H", "H", "H", "H", "H"],
 "positions": [[2.21, 4.08, -0.13], [1.69, 3.99, 0.95], [2.11, 4.71, 2.02], [0.51, 3.12, 1.29], [0.2, 2.08, 0.22], [-1.13, 1.44, 0.51], [-1.3, 0.14, 0.74], [-0.19, -0.87, 0.69], [-0.53, -1.99, -0.28], [-0.66, -1.71, -1.64], [-0.97, -2.72, -2.54], [-1.14, -4.03, -2.1], [-1.01, -4.31, -0.75], [-0.7, -3.3, 0.16], [1.13, -0.24, 0.35], [1.3, 1.06, 0.12], [2.84, 5.25, 1.71], [0.7, 2.64, 2.25], [-0.34, 3.79, 1.44], [0.13, 2.67, -0.83], [-1.99, 2.11, 0.55], [-2.29, -0.24, 0.94], [-0.11, -1.34, 1.68], [-0.52, -0.69, -1.99], [-1.07, -2.49, -3.6], [-1.38, -4.81, -2.8], [-1.14, -5.32, -0.39], [-0.6, -3.52, 1.21], [1.97, -0.91, 0.27], [2.28, 1.43, -0.14]],
 "forces": [[0.02, 0.01, 0.01], [0.0, 0.01, -0.02], [0.01, 0.01, 0.02], [-0.02, 0.04, -0.13], [-0.16, 1.04, -1.91], [0.03, 0.11, -0.08], [0.03, -0.05, 0.01], [-0.02, 0.04, -0.03], [0.01, -0.03, 0.02], [-0.01, 0.03, 0.0], [-0.01, -0.03, -0.03], [0.01, 0.04, 0.02], [-0.01, -0.03, 0.02], [0.0, 0.01, -0.03], [-0.03, -0.02, 0.01], [0.01, 0.08, -0.08], [0.0, -0.01, 0.0], [0.0, -0.02, 0.0], [0.0, 0.0, 0.0], [0.14, -1.23, 2.19], [0.01, 0.0, 0.0], [-0.01, 0.0, 0.0], [0.01, -0.01, 0.01], [0.0, 0.0, 0.0], [0.0, 0.0, 0.01], [-0.01, -0.01, -0.02], [0.0, 0.02, 0.0], [0.0, -0.01, 0.01], [-0.01, 0.02, 0.0], [-0.01, 0.0, 0.01]]}